# Proton affinities, computed (isolated molecules, 298.15 K, machine-learned potential, ±0.7 kcal/mol)

## O=C(NCOC(=O)n1cnnc1CCO)Nc1ccn[nH]1

ion formed,atom,proton affinity (kcal/mol)
O=C(NCOC(=O)n1cn[nH+]c1CCO)Nc1ccn[nH]1,N,228.6
O=C(NCOC(=O)n1c[nH+]nc1CCO)Nc1ccn[nH]1,N,227.2
O=C(NCOC(=O)n1cnnc1CCO)Nc1cc[nH+][nH]1,N,225.3
O=C(OCNC(=[OH+])Nc1ccn[nH]1)n1cnnc1CCO,O,210.5

## O=C(NCc1cc[nH]c1)C1CCCCCC1

ion formed,atom,proton affinity (kcal/mol)
[OH+]=C(NCc1cc[nH]c1)C1CCCCCC1,O,225.2

## O=C(NCc1ccncc1)c1nn[nH]n1

ion formed,atom,proton affinity (kcal/mol)
O=C(NCc1cc[nH+]cc1)c1nn[nH]n1,N,227.9
[OH+]=C(NCc1ccncc1)c1nn[nH]n1,O,208.5
O=C(NCc1ccncc1)c1n[nH]n[nH+]1,N,202.9
O=C(NCc1ccncc1)c1nn[nH][nH+]1,N,189.0
O=C(NCc1ccncc1)c1n[nH][nH+]n1,N,180.9

## O=C(NCc1ccncc1C(F)(F)F)c1ncncc1F

ion formed,atom,proton affinity (kcal/mol)
O=C(NCc1cc[nH+]cc1C(F)(F)F)c1ncncc1F,N,219.4
[OH+]=C(NCc1ccncc1C(F)(F)F)c1ncncc1F,O,211.7
O=C(NCc1ccncc1C(F)(F)F)c1[nH+]cncc1F,N,211.7
O=C(NCc1ccncc1C(F)(F)F)c1nc[nH+]cc1F,N,204.0

## O=C(NCc1cnccn1)C1CCCc2ccccc2C1

ion formed,atom,proton affinity (kcal/mol)
O=C(NCc1cncc[nH+]1)C1CCCc2ccccc2C1,N,227.3
[OH+]=C(NCc1cnccn1)C1CCCc2ccccc2C1,O,226.1
O=C(NCc1c[nH+]ccn1)C1CCCc2ccccc2C1,N,218.8

## O=C(Nc1[nH]cc2ccccc12)c1cnc2ncnnc2c1

ion formed,atom,proton affinity (kcal/mol)
O=C(Nc1[nH]cc2ccccc12)c1cnc2nc[nH+]nc2c1,N,217.8
O=C(Nc1[nH]cc2ccccc12)c1cnc2ncn[nH+]c2c1,N,217.2
O=C(Nc1[nH]cc2ccccc12)c1c[nH+]c2ncnnc2c1,N,216.2
O=C(Nc1[nH]cc2ccccc12)c1cnc2[nH+]cnnc2c1,N,214.1
[OH+]=C(Nc1[nH]cc2ccccc12)c1cnc2ncnnc2c1,O,205.8

## O=C(Nc1c[nH]c(C(F)(F)F)c1)Nc1ccc2cn[nH]c2c1

ion formed,atom,proton affinity (kcal/mol)
O=C(Nc1c[nH]c(C(F)(F)F)c1)Nc1ccc2c[nH+][nH]c2c1,N,224.0
[OH+]=C(Nc1c[nH]c(C(F)(F)F)c1)Nc1ccc2cn[nH]c2c1,O,219.8

## O=C(Nc1c[nH]c(CCO)n1)c1ccc2ccccc2c1

ion formed,atom,proton affinity (kcal/mol)
O=C(Nc1c[nH]c(CCO)[nH+]1)c1ccc2ccccc2c1,N,238.6
OCCc1nc(NC(=[OH+])c2ccc3ccccc3c2)c[nH]1,O,234.1